Computed reaction energies (isolated molecules, 298.15 K, ±0.8 kcal/mol)

reaction: type, ΔH (kcal/mol)
Oc1ccc(O)nc1 + O[N+](=O)[O-] → O=[N+]([O-])c1cc(O)cnc1O + O: nitration of the aromatic ring with nitric acid, -26.9
Oc1ccc(O)nc1 + ClCl → Oc1ccc(O)c(Cl)n1 + Cl: chlorination of the aromatic ring, -32.3
Oc1ccc(O)nc1 + O[N+](=O)[O-] → O=[N+]([O-])c1cc(O)ncc1O + O: nitration of the aromatic ring with nitric acid, -30.0
Oc1ccc(O)nc1 + ClCl → Oc1cnc(O)c(Cl)c1 + Cl: chlorination of the aromatic ring, -26.6
Oc1ccc(S)nc1 + O[N+](=O)[O-] → O=[N+]([O-])c1cc(O)cnc1S + O: nitration of the aromatic ring with nitric acid, -24.0
Oc1ccc(S)nc1 + ClCl → Oc1cnc(S)cc1Cl + Cl: chlorination of the aromatic ring, -29.7
Oc1ccc(S)nc1 + ClCl → Oc1ccc(S)nc1Cl + Cl: chlorination of the aromatic ring, -32.4
Oc1ccc(S)nc1 + O[N+](=O)[O-] → O=[N+]([O-])c1nc(S)ccc1O + O: nitration of the aromatic ring with nitric acid, -32.5
Sc1ccc(-c2ccccc2)cn1 + ClCl → Sc1ccc(-c2ccccc2)c(Cl)n1 + Cl: chlorination of the aromatic ring, -28.8
Sc1ccc(-c2ccccc2)cn1 + O[N+](=O)[O-] → O=[N+]([O-])c1ccccc1-c1ccc(S)nc1 + O: nitration of the aromatic ring with nitric acid, -25.8
Sc1ccc(-c2ccccc2)cn1 + O[N+](=O)[O-] → O=[N+]([O-])c1cccc(-c2ccc(S)nc2)c1 + O: nitration of the aromatic ring with nitric acid, -30.1
Sc1ccc(-c2ccccc2)cn1 + ClCl → Sc1ccc(-c2ccccc2Cl)cn1 + Cl: chlorination of the aromatic ring, -27.9
Sc1ccc(C2CC2)cn1 + O[N+](=O)[O-] → O=[N+]([O-])c1nc(S)ccc1C1CC1 + O: nitration of the aromatic ring with nitric acid, -26.8
Sc1ccc(C2CC2)cn1 + [H][H] → CC(C)c1ccc(S)nc1: opening of the three-membered ring with hydrogen, -36.8
Sc1ccc(C2CC2)cn1 + ClCl → Sc1ccc(C2CC2Cl)cn1 + Cl: chlorination of a saturated carbon, -27.2
Sc1ccc(C2CC2)cn1 + [H][H] → CCCc1ccc(S)nc1: opening of the three-membered ring with hydrogen, -35.8
Sc1ccc(C2CC2)cn1 + ClCl → Sc1cc(Cl)c(C2CC2)cn1 + Cl: chlorination of the aromatic ring, -28.9
Sc1ccc(C2CC2)cn1 + O[N+](=O)[O-] → O=[N+]([O-])c1cc(S)ncc1C1CC1 + O: nitration of the aromatic ring with nitric acid, -25.5
Sc1ccc(C2CC2)cn1 + ClCl → Sc1ccc(C2(Cl)CC2)cn1 + Cl: chlorination of a saturated carbon, -27.9
Sc1ccc(C2CC2)cn1 + ClCl → Sc1ccc(C2CC2)c(Cl)n1 + Cl: chlorination of the aromatic ring, -30.3
Sc1ccc(Cc2ccccc2)cn1 + ClCl → Sc1ccc(Cc2ccc(Cl)cc2)cn1 + Cl: chlorination of the aromatic ring, -29.3
Sc1ccc(Cc2ccccc2)cn1 + ClCl → Sc1ccc(C(Cl)c2ccccc2)cn1 + Cl: chlorination of a saturated carbon, -27.4
Sc1ccc(Cc2ccccc2)cn1 + O[N+](=O)[O-] → O=[N+]([O-])c1cccc(Cc2ccc(S)nc2)c1 + O: nitration of the aromatic ring with nitric acid, -30.4
Sc1ccc(Cc2ccccc2)cn1 + ClCl → Sc1ccc(Cc2cccc(Cl)c2)cn1 + Cl: chlorination of the aromatic ring, -29.4
Sc1ccc(Cc2ccccc2)cn1 + C → Cc1ccc(S)nc1 + Cc1ccccc1: exchange of groups with methane, 2.7
Sc1ccc(Cc2ccccc2)cn1 + O[N+](=O)[O-] → O=[N+]([O-])c1ccc(Cc2ccc(S)nc2)cc1 + O: nitration of the aromatic ring with nitric acid, -30.4
Sc1ccc(Cl)nc1 + O[N+](=O)[O-] → O=[N+]([O-])c1nc(Cl)ccc1S + O: nitration of the aromatic ring with nitric acid, -25.2
Sc1ccc(Cl)nc1 + ClCl → Sc1cnc(Cl)cc1Cl + Cl: chlorination of the aromatic ring, -28.4
Sc1ccc(Cl)nc1 + ClCl → Sc1cnc(Cl)c(Cl)c1 + Cl: chlorination of the aromatic ring, -26.3
Sc1ccc(Cl)nc1 + O[N+](=O)[O-] → O=[N+]([O-])c1cc(S)cnc1Cl + O: nitration of the aromatic ring with nitric acid, -21.0
c1ccc(-c2ccc(-c3ccccc3)nc2)cc1 + ClCl → Clc1cc(-c2ccccc2)ncc1-c1ccccc1 + Cl: chlorination of the aromatic ring, -27.9
c1ccc(-c2ccc(-c3ccccc3)nc2)cc1 + O[N+](=O)[O-] → O=[N+]([O-])c1nc(-c2ccccc2)ccc1-c1ccccc1 + O: nitration of the aromatic ring with nitric acid, -26.4
c1ccc(-c2ccc(-c3ccccc3)nc2)cc1 + ClCl → Clc1cc(-c2ccccc2)cnc1-c1ccccc1 + Cl: chlorination of the aromatic ring, -26.0
c1ccc(-c2ccc(-c3ccccc3)nc2)cc1 + O[N+](=O)[O-] → O=[N+]([O-])c1cccc(-c2ccc(-c3ccccc3)nc2)c1 + O: nitration of the aromatic ring with nitric acid, -30.2
c1ccc(-c2ccc(C3CC3)cn2)cc1 + ClCl → Clc1ccc(-c2ccc(C3CC3)cn2)cc1 + Cl: chlorination of the aromatic ring, -29.3
c1ccc(-c2ccc(C3CC3)cn2)cc1 + ClCl → ClC1(c2ccc(-c3ccccc3)nc2)CC1 + Cl: chlorination of a saturated carbon, -27.8
c1ccc(-c2ccc(C3CC3)cn2)cc1 + [H][H] → CCCc1ccc(-c2ccccc2)nc1: opening of the three-membered ring with hydrogen, -35.7
c1ccc(-c2ccc(C3CC3)cn2)cc1 + ClCl → ClC1CC1c1ccc(-c2ccccc2)nc1 + Cl: chlorination of a saturated carbon, -27.0
c1ccc(-c2ccc(C3CC3)cn2)cc1 + O[N+](=O)[O-] → O=[N+]([O-])c1ccc(-c2ccc(C3CC3)cn2)cc1 + O: nitration of the aromatic ring with nitric acid, -30.7
c1ccc(-c2ccc(C3CC3)cn2)cc1 + ClCl → Clc1nc(-c2ccccc2)ccc1C1CC1 + Cl: chlorination of the aromatic ring, -30.8
c1ccc(-c2ccc(C3CC3)cn2)cc1 + O[N+](=O)[O-] → O=[N+]([O-])c1cccc(-c2ccc(C3CC3)cn2)c1 + O: nitration of the aromatic ring with nitric acid, -31.2
c1ccc(-c2ccc(C3CC3)cn2)cc1 + [H][H] → CC(C)c1ccc(-c2ccccc2)nc1: opening of the three-membered ring with hydrogen, -36.6